# Computed geometry and vibrations (gas phase, Å, at the energy minimum)

## C#C[C@H]1C=N1, C4H3N

8
C#C[C@H]1C=N1 C4H3N
C -1.09 0.93 0.67
N -1.52 0.75 -0.49
H -1.12 1.68 1.46
C 0.73 -0.47 -0.35
H 2.85 -0.70 -1.13
C 1.86 -0.60 -0.76
C -0.60 -0.33 0.16
H -1.11 -1.25 0.44

Vibrational wavenumbers, cm⁻¹: 196, 222, 515, 539, 628, 673, 713, 775, 939, 1008, 1052, 1264, 1371, 1699, 2174, 3174, 3239, 3465
Zero-point energy: 141.4 kJ/mol
Entropy at 298.15 K (vibrations below 60 cm^-1 counted as 60): 292.9 J/(mol K)
Rotational constants (GHz): 22.128, 3.453, 3.405

## COC[C@H]1C[C@H]1/C=C\C(N)=O, C8H13NO2

24
COC[C@H]1C[C@H]1/C=C\C(N)=O C8H13NO2
O -1.61 -0.19 3.58
H 0.81 -0.95 -1.43
C -1.50 0.27 -0.55
C 2.84 -0.24 -0.02
H 1.57 0.44 -2.21
H -1.43 -0.70 -2.53
H 3.53 0.03 -0.82
H 3.28 0.04 0.93
H -0.28 1.92 -1.35
H -2.10 1.01 -0.04
N -0.29 0.96 2.14
C -0.36 0.84 -1.36
C -1.05 -0.10 2.50
H -1.45 -1.92 -0.44
H 0.35 0.89 1.36
H -1.18 -2.18 1.90
H -2.23 0.94 -2.55
C -1.17 -1.19 1.48
C 0.96 0.13 -1.36
C -1.35 -1.03 0.17
C -1.55 0.26 -2.05
H 2.68 -1.32 -0.04
H -0.11 1.64 2.85
O 1.62 0.45 -0.15

Vibrational wavenumbers, cm⁻¹: 48, 70, 89, 119, 132, 162, 190, 233, 305, 316, 383, 394, 430, 502, 528, 538, 644, 698, 728, 801, 808, 842, 866, 903, 963, 986, 1003, 1026, 1045, 1073, 1123, 1133, 1151, 1158, 1179, 1197, 1225, 1238, 1258, 1281, 1342, 1375, 1389, 1447, 1455, 1484, 1500, 1505, 1512, 1524, 1645, 1676, 1751, 2991, 3004, 3030, 3064, 3137, 3141, 3144, 3167, 3180, 3196, 3234, 3511, 3684
Zero-point energy: 537.5 kJ/mol
Entropy at 298.15 K (vibrations below 60 cm^-1 counted as 60): 447.1 J/(mol K)
Rotational constants (GHz): 1.400, 0.828, 0.614

## CCCOCc1ccc(C)cc1, C11H16O

28
CCCOCc1ccc(C)cc1 C11H16O
H 0.89 2.21 1.99
H 0.18 3.59 2.81
H -1.35 3.97 0.85
H -0.68 -0.91 -2.75
H 1.09 -2.62 -2.58
C 1.16 -2.59 -0.43
H -0.90 2.75 -1.27
C -0.87 -0.64 -0.63
C -0.02 2.80 2.09
C -0.43 3.38 0.74
C -0.66 2.31 -0.30
H -2.91 -0.04 -0.41
H -0.80 2.16 2.48
C -1.96 0.39 -0.73
C -0.38 -1.04 0.61
H -0.78 -0.58 1.50
C 0.67 -2.19 -1.68
H 0.34 4.05 0.36
C -0.32 -1.22 -1.78
H 1.78 -4.64 -0.23
H -2.07 0.72 -1.77
H 0.99 -2.29 1.68
O -1.75 1.50 0.13
H 0.24 1.70 -0.42
H 2.86 -3.66 -1.21
H 2.85 -3.48 0.55
C 0.62 -2.00 0.71
C 2.22 -3.65 -0.32

Vibrational wavenumbers, cm⁻¹: 22, 30, 31, 61, 112, 158, 186, 226, 283, 310, 311, 365, 395, 413, 471, 498, 599, 650, 712, 763, 768, 818, 849, 856, 896, 927, 951, 963, 987, 1005, 1036, 1043, 1065, 1078, 1127, 1138, 1152, 1187, 1198, 1232, 1246, 1281, 1284, 1315, 1328, 1344, 1380, 1396, 1415, 1418, 1433, 1446, 1486, 1497, 1498, 1502, 1502, 1516, 1525, 1555, 1625, 1666, 2983, 2996, 3021, 3038, 3039, 3044, 3083, 3086, 3105, 3112, 3127, 3130, 3163, 3170, 3180, 3190
Zero-point energy: 646.0 kJ/mol
Entropy at 298.15 K (vibrations below 60 cm^-1 counted as 60): 471.0 J/(mol K)
Rotational constants (GHz): 1.782, 0.477, 0.420